## Calculated geometry and vibrations (isolated molecules, Å, at the energy minimum)

### Oc1c[nH]c2cc(F)ccc12, C8H6FNO

Harmonic vibrations (cm^-1): 116, 199, 204, 218, 224, 299, 371, 415, 442, 475, 509, 602, 604, 628, 680, 727, 756, 782, 816, 816, 844, 958, 970, 1088, 1094, 1130, 1169, 1217, 1260, 1290, 1336, 1377, 1380, 1484, 1497, 1548, 1621, 1648, 1680, 3203, 3213, 3221, 3262, 3706, 3855
Zero-point energy: 78.5 kcal/mol
Entropy at 298.15 K (vibrations below 60 cm^-1 counted as 60): 382.2 J/(mol K)
Rotational constants (GHz): 2.667, 0.799, 0.615

17
C8H6FNO
C -0.3547 2.1811 -0.5906
H -0.2393 1.9156 -3.1300
C 0.2725 -1.7945 1.5178
C 0.0479 -0.4757 1.8356
C 0.2423 -1.4037 -0.8507
C 0.0134 -0.0492 -0.5823
F 0.4056 -2.6791 2.5248
H -0.0200 -0.1599 2.8658
H 0.3160 -1.7545 -1.8698
C -0.0821 0.3983 0.7526
H -0.5234 3.2162 -0.8289
C -0.1631 1.1044 -1.4067
H 0.5503 -3.3339 0.0576
N -0.3075 1.7453 0.7297
H -0.3990 2.3350 1.5328
C 0.3725 -2.2803 0.2092
O -0.1313 1.0350 -2.7668

### Oc1ccc2c(Cc3ccccc3)c[nH]c2c1, C15H13NO

Harmonic vibrations (cm^-1): 20, 28, 51, 117, 157, 206, 235, 277, 301, 304, 312, 367, 409, 411, 440, 450, 481, 487, 572, 606, 628, 634, 645, 697, 712, 749, 763, 776, 788, 802, 829, 837, 844, 860, 912, 945, 954, 969, 988, 1005, 1018, 1050, 1086, 1100, 1101, 1154, 1171, 1172, 1198, 1206, 1220, 1221, 1256, 1284, 1313, 1338, 1348, 1370, 1375, 1391, 1447, 1476, 1489, 1492, 1532, 1555, 1612, 1632, 1640, 1653, 1685, 3023, 3062, 3165, 3166, 3175, 3185, 3192, 3194, 3203, 3205, 3253, 3698, 3848
Zero-point energy: 152.3 kcal/mol
Entropy at 298.15 K (vibrations below 60 cm^-1 counted as 60): 485.0 J/(mol K)
Rotational constants (GHz): 0.862, 0.293, 0.247

30
C15H13NO
C 1.3843 1.1712 1.0296
H 0.1597 0.4089 -1.7436
H 0.5859 -1.3669 1.6255
C -1.0109 0.8704 0.0146
H -2.9932 1.4643 2.4682
H -0.5953 1.6696 3.1931
C -2.3231 0.9809 0.5203
C -1.9467 0.3069 -2.1199
H 1.7804 1.4264 2.0157
C 3.1023 -0.1440 -0.2674
H -4.0627 -0.0054 -3.2517
C -0.8328 0.5217 -1.3286
C 1.4619 -1.3595 0.9900
C 3.6819 -1.3407 -0.6773
H 3.5956 -3.4840 -0.5716
C -0.1078 1.1574 1.0974
C -0.8867 1.4154 2.1883
C -3.2424 0.4319 -1.5883
C 3.1509 -2.5523 -0.2513
C 2.0383 -2.5573 0.5842
C 1.9900 -0.1384 0.5720
H -4.4624 0.8528 0.1187
O -4.3496 0.2204 -2.3649
H -1.8289 0.0331 -3.1611
H 4.5420 -1.3255 -1.3321
H 3.5158 0.7978 -0.6066
C -3.4559 0.7680 -0.2646
N -2.2230 1.3127 1.8470
H 1.7176 1.9597 0.3502
H 1.6145 -3.4955 0.9142